Acidities of OCCC(CO)CO, calculated (isolated molecules, 298.15 K, from a machine-learned potential, ±1.9 kJ/mol)

ion formed	atom	deprotonation enthalpy (kJ/mol)
[O-]CC(CO)CCO	O	1443.6
[O-]CCC(CO)CO	O	1488.3